## Bond strengths of CS(=O)C=CP, calculated (isolated molecules, 298.15 K, machine-learned potential, ±1.8 kJ/mol)

{"bond": "C-S", "radicals_formed": "[CH3] (methyl radical) + O=[S]C=CP", "bond_dissociation_enthalpy_kj_per_mol": 212.5}
{"bond": "C-S", "radicals_formed": "C[S]=O + [CH]=CP", "bond_dissociation_enthalpy_kj_per_mol": 264.8}
{"bond": "C-P", "radicals_formed": "[CH]=CS(C)=O + [PH2]", "bond_dissociation_enthalpy_kj_per_mol": 341.7}
{"bond": "C-H", "radicals_formed": "[CH2]S(=O)C=CP + [H] (hydrogen atom)", "bond_dissociation_enthalpy_kj_per_mol": 427.6}
{"bond": "C-H", "radicals_formed": "CS(=O)[C]=CP + [H] (hydrogen atom)", "bond_dissociation_enthalpy_kj_per_mol": 449.8}
{"bond": "C-H", "radicals_formed": "CS(=O)C=[C]P + [H] (hydrogen atom)", "bond_dissociation_enthalpy_kj_per_mol": 429.3}
{"bond": "P-H", "radicals_formed": "CS(=O)C=C[PH] + [H] (hydrogen atom)", "bond_dissociation_enthalpy_kj_per_mol": 319.7}